## Tautomeric equilibria, computed (gas phase, 298.15 K, machine-learned potential, ±0.02 eV)

tautomer A	tautomer B	ΔH (A to B) (eV)	ΔG (A to B) (eV)	B at equilibrium (%)
CC(=O)CC(=O)C=CCC(N)=O	C=C(O)C=C(O)C=CCC(N)=O	0.648	0.654	<1
CC(=O)CC(=O)C=CCC(N)=O	CC(O)=CC(O)=CC=CC(=N)O	0.894	0.914	<1
CC(=O)CC(=O)C=CCC(N)=O	CC(O)=CC(=O)C=CCC(N)=O	-0.140	-0.090	97
CC(=O)CC(=O)C=CCC(N)=O	CC(=O)CC(O)=CC=CC(=N)O	0.738	0.745	<1